**Bond dissociation enthalpy by substituent, computed (gas phase, 298.15 K, ±0.02 eV)**

substituent	molecule	product	bond dissociation enthalpy (eV)
vinyl	C=CCNCC(C)(C)C	[CH2]C=C + CC(C)(C)C[NH]	2.909
ethynyl	C#CCNCC(C)(C)C	C#C[CH2] + CC(C)(C)C[NH]	3.031
phenyl	CC(C)(C)CNCc1ccccc1	CC(C)(C)C[NH] + [CH2]c1ccccc1	3.034
cyano	CC(C)(C)CNCC#N	CC(C)(C)C[NH] + [CH2]C#N	3.222
formyl	CC(C)(C)CNCC=O	CC(C)(C)C[NH] + [CH2]C=O	3.240
methylthio	CSCNCC(C)(C)C	[CH2]SC + CC(C)(C)C[NH]	3.284
dimethylamino	CN(C)CNCC(C)(C)C	[CH2]N(C)C + CC(C)(C)C[NH]	3.308
acetyl	CC(=O)CNCC(C)(C)C	[CH2]C(C)=O + CC(C)(C)C[NH]	3.315
amino	CC(C)(C)CNCN	CC(C)(C)C[NH] + [CH2]N	3.356
mercapto	CC(C)(C)CNCS	CC(C)(C)C[NH] + [CH2]S	3.365
methoxycarbonyl	COC(=O)CNCC(C)(C)C	[CH2]C(=O)OC + CC(C)(C)C[NH]	3.394
carboxy	CC(C)(C)CNCC(=O)O	CC(C)(C)C[NH] + [CH2]C(=O)O	3.396
acetamido	CC(=O)NCNCC(C)(C)C	[CH2]NC(C)=O + CC(C)(C)C[NH]	3.436
cyclopropyl	CC(C)(C)CNCC1CC1	CC(C)(C)C[NH] + [CH2]C1CC1	3.444
H	CNCC(C)(C)C	[CH3] + CC(C)(C)C[NH]	3.484
carbamoyl	CC(C)(C)CNCC(N)=O	CC(C)(C)C[NH] + [CH2]C(N)=O	3.505
methyl	CCNCC(C)(C)C	[CH2]C + CC(C)(C)C[NH]	3.526
ethyl	CCCNCC(C)(C)C	[CH2]CC + CC(C)(C)C[NH]	3.536
isopropyl	CC(C)CNCC(C)(C)C	[CH2]C(C)C + CC(C)(C)C[NH]	3.544
tert-butyl	CC(C)(C)CNCC(C)(C)C	[CH2]C(C)(C)C + CC(C)(C)C[NH]	3.570
aminomethyl	CC(C)(C)CNCCN	CC(C)(C)C[NH] + [CH2]CN	3.586
methoxy	COCNCC(C)(C)C	[CH2]OC + CC(C)(C)C[NH]	3.610
benzyl	CC(C)(C)CNCCc1ccccc1	CC(C)(C)C[NH] + [CH2]Cc1ccccc1	3.622
hydroxy	CC(C)(C)CNCO	CC(C)(C)C[NH] + [CH2]O	3.630
hydroxymethyl	CC(C)(C)CNCCO	CC(C)(C)C[NH] + [CH2]CO	3.641
trifluoromethyl	CC(C)(C)CNCC(F)(F)F	CC(C)(C)C[NH] + [CH2]C(F)(F)F	3.642
chloro	CC(C)(C)CNCCl	CC(C)(C)C[NH] + [CH2]Cl	3.716
methylsulfonyl	CC(C)(C)CNCS(C)(=O)=O	CC(C)(C)C[NH] + [CH2]S(C)(=O)=O	3.719
nitro	CC(C)(C)CNC[N+](=O)[O-]	CC(C)(C)C[NH] + [CH2][N+](=O)[O-]	3.781
bromo	CC(C)(C)CNCBr	CC(C)(C)C[NH] + [CH2]Br	3.793
acetoxy	CC(=O)OCNCC(C)(C)C	[CH2]OC(C)=O + CC(C)(C)C[NH]	3.803
fluoro	CC(C)(C)CNCF	CC(C)(C)C[NH] + [CH2]F	3.956

substituent	molecule	product	bond dissociation enthalpy (eV)
cyano	COCS(=O)(=O)NCC#N	CO[CH]S(=O)(=O)NCC#N + [H]	4.045
chloro	COCS(=O)(=O)NCCl	CO[CH]S(=O)(=O)NCCl + [H]	4.074
formyl	COCS(=O)(=O)NCC=O	CO[CH]S(=O)(=O)NCC=O + [H]	4.081
carboxy	COCS(=O)(=O)NCC(=O)O	CO[CH]S(=O)(=O)NCC(=O)O + [H]	4.082
nitro	COCS(=O)(=O)NC[N+](=O)[O-]	CO[CH]S(=O)(=O)NC[N+](=O)[O-] + [H]	4.104
trifluoromethyl	COCS(=O)(=O)NCC(F)(F)F	CO[CH]S(=O)(=O)NCC(F)(F)F + [H]	4.137
methylsulfonyl	COCS(=O)(=O)NCS(C)(=O)=O	CO[CH]S(=O)(=O)NCS(C)(=O)=O + [H]	4.139
hydroxy	COCS(=O)(=O)NCO	CO[CH]S(=O)(=O)NCO + [H]	4.154
acetoxy	COCS(=O)(=O)NCOC(C)=O	CO[CH]S(=O)(=O)NCOC(C)=O + [H]	4.155
methoxycarbonyl	COCS(=O)(=O)NCC(=O)OC	CO[CH]S(=O)(=O)NCC(=O)OC + [H]	4.157
mercapto	COCS(=O)(=O)NCS	CO[CH]S(=O)(=O)NCS + [H]	4.157
fluoro	COCS(=O)(=O)NCF	CO[CH]S(=O)(=O)NCF + [H]	4.158
aminomethyl	COCS(=O)(=O)NCCN	CO[CH]S(=O)(=O)NCCN + [H]	4.165
H	CNS(=O)(=O)COC	CNS(=O)(=O)[CH]OC + [H]	4.165
methylthio	COCS(=O)(=O)NCSC	CO[CH]S(=O)(=O)NCSC + [H]	4.167
vinyl	C=CCNS(=O)(=O)COC	C=CCNS(=O)(=O)[CH]OC + [H]	4.169
amino	COCS(=O)(=O)NCN	CO[CH]S(=O)(=O)NCN + [H]	4.172
isopropyl	COCS(=O)(=O)NCC(C)C	CO[CH]S(=O)(=O)NCC(C)C + [H]	4.174
bromo	COCS(=O)(=O)NCBr	CO[CH]S(=O)(=O)NCBr + [H]	4.175
cyclopropyl	COCS(=O)(=O)NCC1CC1	CO[CH]S(=O)(=O)NCC1CC1 + [H]	4.176
benzyl	COCS(=O)(=O)NCCc1ccccc1	CO[CH]S(=O)(=O)NCCc1ccccc1 + [H]	4.184
carbamoyl	COCS(=O)(=O)NCC(N)=O	CO[CH]S(=O)(=O)NCC(N)=O + [H]	4.187
tert-butyl	COCS(=O)(=O)NCC(C)(C)C	CO[CH]S(=O)(=O)NCC(C)(C)C + [H]	4.188
phenyl	COCS(=O)(=O)NCc1ccccc1	CO[CH]S(=O)(=O)NCc1ccccc1 + [H]	4.193
ethyl	CCCNS(=O)(=O)COC	CCCNS(=O)(=O)[CH]OC + [H]	4.202
acetamido	COCS(=O)(=O)NCNC(C)=O	CO[CH]S(=O)(=O)NCNC(C)=O + [H]	4.203
ethynyl	C#CCNS(=O)(=O)COC	C#CCNS(=O)(=O)[CH]OC + [H]	4.213
dimethylamino	COCS(=O)(=O)NCN(C)C	CO[CH]S(=O)(=O)NCN(C)C + [H]	4.214
acetyl	COCS(=O)(=O)NCC(C)=O	CO[CH]S(=O)(=O)NCC(C)=O + [H]	4.224
hydroxymethyl	COCS(=O)(=O)NCCO	CO[CH]S(=O)(=O)NCCO + [H]	4.235
methyl	CCNS(=O)(=O)COC	CCNS(=O)(=O)[CH]OC + [H]	4.240
methoxy	COCNS(=O)(=O)COC	CO[CH]S(=O)(=O)NCOC + [H]	4.253

substituent	molecule	product	bond dissociation enthalpy (eV)
methylthio	CSc1cocc1C(N)=O	CSc1[c]occ1C(N)=O + [H]	5.141
acetyl	CC(=O)c1cocc1C(N)=O	CC(=O)c1[c]occ1C(N)=O + [H]	5.154
dimethylamino	CN(C)c1cocc1C(N)=O	CN(C)c1[c]occ1C(N)=O + [H]	5.177
formyl	NC(=O)c1cocc1C=O	NC(=O)c1co[c]c1C=O + [H]	5.188
tert-butyl	CC(C)(C)c1cocc1C(N)=O	CC(C)(C)c1[c]occ1C(N)=O + [H]	5.193
aminomethyl	NCc1cocc1C(N)=O	NCc1[c]occ1C(N)=O + [H]	5.194
isopropyl	CC(C)c1cocc1C(N)=O	CC(C)c1[c]occ1C(N)=O + [H]	5.194
cyclopropyl	NC(=O)c1cocc1C1CC1	NC(=O)c1co[c]c1C1CC1 + [H]	5.201
benzyl	NC(=O)c1cocc1Cc1ccccc1	NC(=O)c1co[c]c1Cc1ccccc1 + [H]	5.206
hydroxymethyl	NC(=O)c1cocc1CO	NC(=O)c1co[c]c1CO + [H]	5.213
phenyl	NC(=O)c1cocc1-c1ccccc1	NC(=O)c1co[c]c1-c1ccccc1 + [H]	5.214
vinyl	C=Cc1cocc1C(N)=O	C=Cc1[c]occ1C(N)=O + [H]	5.216
ethyl	CCc1cocc1C(N)=O	CCc1[c]occ1C(N)=O + [H]	5.219
methyl	Cc1cocc1C(N)=O	Cc1[c]occ1C(N)=O + [H]	5.223
methoxycarbonyl	COC(=O)c1cocc1C(N)=O	COC(=O)c1[c]occ1C(N)=O + [H]	5.225
carboxy	NC(=O)c1cocc1C(=O)O	NC(=O)c1co[c]c1C(=O)O + [H]	5.232
ethynyl	C#Cc1cocc1C(N)=O	C#Cc1[c]occ1C(N)=O + [H]	5.239
methoxy	COc1cocc1C(N)=O	COc1[c]occ1C(N)=O + [H]	5.240
mercapto	NC(=O)c1cocc1S	NC(=O)c1co[c]c1S + [H]	5.241
amino	NC(=O)c1cocc1N	NC(=O)c1co[c]c1N + [H]	5.255
acetoxy	CC(=O)Oc1cocc1C(N)=O	CC(=O)Oc1[c]occ1C(N)=O + [H]	5.256
cyano	N#Cc1cocc1C(N)=O	N#Cc1[c]occ1C(N)=O + [H]	5.261
trifluoromethyl	NC(=O)c1cocc1C(F)(F)F	NC(=O)c1co[c]c1C(F)(F)F + [H]	5.263
bromo	NC(=O)c1cocc1Br	NC(=O)c1co[c]c1Br + [H]	5.277
chloro	NC(=O)c1cocc1Cl	NC(=O)c1co[c]c1Cl + [H]	5.280
nitro	NC(=O)c1cocc1[N+](=O)[O-]	NC(=O)c1co[c]c1[N+](=O)[O-] + [H]	5.291
fluoro	NC(=O)c1cocc1F	NC(=O)c1co[c]c1F + [H]	5.297
acetamido	CC(=O)Nc1cocc1C(N)=O	CC(=O)Nc1[c]occ1C(N)=O + [H]	5.298
methylsulfonyl	CS(=O)(=O)c1cocc1C(N)=O	CS(=O)(=O)c1[c]occ1C(N)=O + [H]	5.299
carbamoyl	NC(=O)c1cocc1C(N)=O	NC(=O)c1[c]occ1C(N)=O + [H]	5.301
hydroxy	NC(=O)c1cocc1O	NC(=O)c1co[c]c1O + [H]	5.301